Calculated conformers (isolated molecules, atoms numbered as in the SMILES, hydrogens last, machine-learned potential, ±0.1 kcal/mol)

CN([C@@H]1CCCOC1)[C@@]1(C(=O)O)CCCCC[C@@H]1/C=N\O:

conformer  shape                                                                                                                               energy above the lowest (kcal/mol)
1          C1-N2-C3-C4 37°; C1-N2-C9-C10 171°; N2-C9-C10-O11 128°; C9-C10-O12-H34 -179°; C17-C18-C19-N20 75°; N2 on C3 equatorial              0.00
2          C1-N2-C3-C4 83°; C1-N2-C9-C10 -161°; N2-C9-C10-O11 -150°; C9-C10-O12-H34 -9°; C17-C18-C19-N20 87°; hydrogen bond O12-H···N2 1.93 Å  2.28
3          C1-N2-C3-C4 -148°; C1-N2-C9-C10 -180°; N2-C9-C10-O11 110°; C9-C10-O12-H34 -179°; C17-C18-C19-N20 74°; N2 on C3 equatorial           4.78
4          C1-N2-C3-C4 36°; C1-N2-C9-C10 -71°; N2-C9-C10-O11 89°; C9-C10-O12-H34 177°; C17-C18-C19-N20 76°                                     6.43

CN([C@@H]1CCCOC1)[C@]1(C(=O)O)CCCCC[C@@H]1/C=N/O:

conformer  shape                                                                                                                                                   energy above the lowest (kcal/mol)
1          C1-N2-C3-C4 68°; C1-N2-C9-C10 59°; N2-C9-C10-O11 13°; C9-C10-O12-H34 -176°; C17-C18-C19-N20 110°; N2 on C3 equatorial                                   0.00
2          C1-N2-C3-C4 91°; C1-N2-C9-C10 -66°; N2-C9-C10-O11 142°; C9-C10-O12-H34 15°; C17-C18-C19-N20 100°; hydrogen bond O12-H···N2 1.94 Å                       2.38
3          C1-N2-C3-C4 79°; C1-N2-C9-C10 70°; N2-C9-C10-O11 -84°; C9-C10-O12-H34 -174°; C17-C18-C19-N20 100°                                                       3.65
4          C1-N2-C3-C4 84°; C1-N2-C9-C10 -166°; N2-C9-C10-O11 25°; C9-C10-O12-H34 -175°; C17-C18-C19-N20 108°                                                      3.99
5          C1-N2-C3-C4 35°; C1-N2-C9-C10 108°; N2-C9-C10-O11 174°; C9-C10-O12-H34 7°; C17-C18-C19-N20 -119°; N2 on C3 equatorial; hydrogen bond O12-H···N2 1.87 Å  4.86

CC(=O)N[C@@H]1CCC[C@@H](N(C)C/C=N/O)C1:

conformer  shape                                                                                                                                      energy above the lowest (kcal/mol)
1          C1-C2-N4-C5 -178°; C2-N4-C5-C6 -162°; C8-C9-N10-C11 175°; C9-N10-C12-C13 -57°; N10-C12-C13-N14 119°; N4 on C5 equatorial; N10 on C9 axial  0.00
2          C1-C2-N4-C5 179°; C2-N4-C5-C6 -161°; C8-C9-N10-C11 168°; C9-N10-C12-C13 163°; N10-C12-C13-N14 126°; N4 on C5 equatorial; N10 on C9 axial   0.00
3          C1-C2-N4-C5 -176°; C2-N4-C5-C6 -78°; C8-C9-N10-C11 61°; C9-N10-C12-C13 -159°; N10-C12-C13-N14 -122°; N4 on C5 axial; N10 on C9 equatorial  1.63
4          C1-C2-N4-C5 -179°; C2-N4-C5-C6 -161°; C8-C9-N10-C11 177°; C9-N10-C12-C13 -62°; N10-C12-C13-N14 -3°; N4 on C5 equatorial; N10 on C9 axial   1.98
5          C1-C2-N4-C5 179°; C2-N4-C5-C6 -165°; C8-C9-N10-C11 -66°; C9-N10-C12-C13 56°; N10-C12-C13-N14 111°                                          6.51

CC(=O)N[C@@H]1CCC[C@@H](N(C)C/C=N\O)C1:

conformer  shape                                                                                                                                                                      energy above the lowest (kcal/mol)
1          C1-C2-N4-C5 -176°; C2-N4-C5-C6 -74°; C8-C9-N10-C11 74°; C9-N10-C12-C13 70°; N10-C12-C13-N14 -110°; N4 on C5 axial; N10 on C9 equatorial; hydrogen bond N4-H···O15 2.28 Å   0.00
2          C1-C2-N4-C5 179°; C2-N4-C5-C6 -120°; C8-C9-N10-C11 -45°; C9-N10-C12-C13 -150°; N10-C12-C13-N14 78°; N4 on C5 equatorial; N10 on C9 axial; hydrogen bond O15-H···O3 1.97 Å  0.06
3          C1-C2-N4-C5 -178°; C2-N4-C5-C6 -162°; C8-C9-N10-C11 -63°; C9-N10-C12-C13 -169°; N10-C12-C13-N14 -118°; N4 on C5 equatorial; N10 on C9 axial                                0.43
4          C1-C2-N4-C5 -171°; C2-N4-C5-C6 179°; C8-C9-N10-C11 61°; C9-N10-C12-C13 55°; N10-C12-C13-N14 44°; N4 on C5 axial; N10 on C9 equatorial; hydrogen bond O15-H···N10 1.83 Å    0.89
5          C1-C2-N4-C5 -178°; C2-N4-C5-C6 -77°; C8-C9-N10-C11 -74°; C9-N10-C12-C13 158°; N10-C12-C13-N14 170°; N4 on C5 axial; N10 on C9 equatorial                                   1.77

CC(=O)N[C@@H]1CCC[C@H](N(C)C/C=N/O)C1:

conformer  shape                                                                                                                                              energy above the lowest (kcal/mol)
1          C1-C2-N4-C5 -180°; C2-N4-C5-C6 -160°; C8-C9-N10-C11 44°; C9-N10-C12-C13 159°; N10-C12-C13-N14 120°; N4 on C5 equatorial; N10 on C9 equatorial      0.00
2          C1-C2-N4-C5 -175°; C2-N4-C5-C6 -160°; C8-C9-N10-C11 -165°; C9-N10-C12-C13 -160°; N10-C12-C13-N14 -122°; N4 on C5 equatorial; N10 on C9 equatorial  0.22
3          C1-C2-N4-C5 176°; C2-N4-C5-C6 -81°; C8-C9-N10-C11 43°; C9-N10-C12-C13 159°; N10-C12-C13-N14 121°; N4 on C5 equatorial; N10 on C9 equatorial        0.29
4          C1-C2-N4-C5 -175°; C2-N4-C5-C6 -159°; C8-C9-N10-C11 174°; C9-N10-C12-C13 -63°; N10-C12-C13-N14 125°; N4 on C5 equatorial; N10 on C9 equatorial     0.68
5          C1-C2-N4-C5 180°; C2-N4-C5-C6 -80°; C8-C9-N10-C11 -81°; C9-N10-C12-C13 64°; N10-C12-C13-N14 -114°; N4 on C5 equatorial; N10 on C9 equatorial       0.99

CC(=O)Cc1ccc(-c2ccc(C#N)cc2)cc1:

conformer  shape                                                   energy above the lowest (kcal/mol)
1          C1-C2-C4-C5 79°; C2-C4-C5-C6 64°; C7-C8-C9-C10 141°     0.00
2          C1-C2-C4-C5 69°; C2-C4-C5-C6 64°; C7-C8-C9-C10 -144°    0.12
3          C1-C2-C4-C5 54°; C2-C4-C5-C6 -105°; C7-C8-C9-C10 38°    0.28
4          C1-C2-C4-C5 163°; C2-C4-C5-C6 67°; C7-C8-C9-C10 37°     0.80
5          C1-C2-C4-C5 -171°; C2-C4-C5-C6 105°; C7-C8-C9-C10 141°  0.81